Electron affinities of radicals, calculated (gas phase, 298.15 K, from a machine-learned potential, ±2 kJ/mol):

| radical | anion | electron affinity (kJ/mol) |
| --- | --- | --- |
| [N-]=[N+]=Nc1ccc([O])cc1 | [N-]=[N+]=Nc1ccc([O-])cc1 | 234.9 |
| [N-]=[N+]=Nc1ccc([S])cc1 | [N-]=[N+]=Nc1ccc([S-])cc1 | 245.0 |